**Computed enthalpies of isomers (isolated molecules, 298.15 K)**

**C14H20N6O2 (±0.3 kcal/mol)**

| isomer | enthalpy above the lowest of these (kcal/mol) |
| --- | --- |
| NNc1cc(/C=N/O)nnc1/C=N/[C@@H]1C[C@@H]2CCCC[C@@H]2O1 | 2.1 |
| NNc1cc(/C=N/O)nnc1/C=N/[C@@H]1C[C@@H]2CCCC[C@H]2O1 | 1.5 |
| NNc1cc(/C=N/O)nnc1/C=N/[C@@H]1C[C@H]2CCCC[C@@H]2O1 | 1.2 |
| NNc1cc(/C=N/O)nnc1/C=N/[C@@H]1C[C@H]2CCCC[C@H]2O1 | 0.0 |

**C12H10F3NO (±0.3 kcal/mol)**

| isomer | enthalpy above the lowest of these (kcal/mol) |
| --- | --- |
| CC#CC/C(=N/O)c1ccc(C(F)(F)F)cc1 | 2.0 |
| CC#CC/C(=N\O)c1ccc(C(F)(F)F)cc1 | 0.0 |

**C15H13NO2 (±0.3 kcal/mol)**

| isomer | enthalpy above the lowest of these (kcal/mol) |
| --- | --- |
| O=C1OC[C@@H](c2ccncc2)[C@H]1c1ccccc1 | 0.6 |
| O=C1OC[C@@H](c2ccncc2)[C@@H]1c1ccccc1 | 0.0 |

**C7H12O4 (±0.5 kcal/mol)**

| isomer | enthalpy above the lowest of these (kcal/mol) |
| --- | --- |
| COC(CC=O)(OC)[C@@H]1CO1 | 51.6 |
| COCC(=O)C[C@@H](O)C(C)=O | 13.1 |
| CC(=O)CC(=O)C[C@@H](O)CO | 0.0 |

**C7H11NO3 (±0.2 kcal/mol)**

| isomer | enthalpy above the lowest of these (kcal/mol) |
| --- | --- |
| CC(=O)C(=O)/C=C\[C@@H](O)CN | 0.8 |
| CC(=O)C(=O)/C=C/[C@@H](O)CN | 0.0 |

**C8H13NO2 (±0.2 kcal/mol)**

| isomer | enthalpy above the lowest of these (kcal/mol) |
| --- | --- |
| CC(=O)C/C=C\C(=O)CCN | 0.4 |
| CC(=O)C/C=C/C(=O)CCN | 0.0 |

**C7H9NO3 (±0.2 kcal/mol)**

| isomer | enthalpy above the lowest of these (kcal/mol) |
| --- | --- |
| N#CC/C=C/OCCC(=O)O | 0.1 |
| N#CC/C=C\OCCC(=O)O | 0.0 |

**C13H11N5O4 (±0.3 kcal/mol)**

| isomer | enthalpy above the lowest of these (kcal/mol) |
| --- | --- |
| Cc1cccc(/C=C\c2nnc(NO)nc2C=O)c1[N+](=O)[O-] | 2.2 |
| Cc1cccc(/C=C/c2nnc(NO)nc2C=O)c1[N+](=O)[O-] | 0.0 |